Calculated isomers (gas phase, 298.15 K, from a machine-learned potential, ±0.4 kcal/mol):

C9H12F5N3O2S:

isomer: relative enthalpy (kcal/mol)
O=[N+]([O-])C(F)(F)N1CCCC[C@H]1S[C@@]1(C(F)(F)F)CN1: 4.6
O=[N+]([O-])C(F)(F)N1CCCC[C@H]1S[C@]1(C(F)(F)F)CN1: 0.0

C4H7F2NOSi:

N#CCCO[SiH2]C(F)F: 0.0
N#C[C@](O)([SiH3])CC(F)F: 23.0
O=C(CC(F)F)/N=C\[SiH3]: 24.8
N#C[C@](O)(C[SiH3])C(F)F: 20.9